**Computed geometry (isolated molecules, Å, at the energy minimum)**

CCCOCOCN, C5H13NO2:

21
CCCOCOCN
H 2.448 -0.421 -0.184
H 0.423 -0.083 1.365
H -0.127 1.558 1.736
H -2.484 0.661 -0.692
O -0.579 0.889 -0.158
C 1.639 1.470 0.496
H -2.252 -1.377 -1.386
C 2.303 0.594 -0.557
H 0.102 -1.300 -1.067
C 0.306 0.925 0.955
H 0.036 -2.559 -0.023
H 2.284 1.555 1.372
H -2.238 1.057 1.044
H -2.299 -2.685 -0.184
N -0.421 -2.125 -0.812
C -1.774 -1.786 -0.493
H 1.692 0.543 -1.457
H 1.492 2.478 0.106
H 3.278 0.989 -0.836
O -1.958 -0.860 0.582
C -1.872 0.477 0.194

Rotational constants (GHz): 3.089, 1.271, 0.997

CCCOCOCN(C)C, C7H17NO2:

27
CCCOCOCN(C)C
O 1.140 0.334 -1.031
H 1.841 -1.480 -0.363
H 0.483 -0.510 4.113
C -2.095 -0.185 2.009
C 0.143 -0.260 -1.852
O 0.537 -0.742 0.951
H 2.394 0.008 0.480
H -1.221 -0.867 4.410
H -0.744 -0.483 -1.255
H 1.816 1.436 -3.302
H 1.092 0.769 2.236
H -0.134 1.213 1.019
H -0.311 -1.823 3.223
C -0.449 -0.820 3.643
H 1.381 0.068 -4.324
H 0.527 -1.207 -2.254
C -0.187 0.699 -2.973
N -0.834 0.160 2.642
H 0.735 1.670 -4.676
C 1.006 0.988 -3.872
H -1.003 0.267 -3.555
H -2.060 -1.153 1.494
C 0.196 0.433 1.706
H -2.877 -0.224 2.766
H -2.358 0.584 1.284
C 1.544 -0.499 0.016
H -0.562 1.626 -2.536

Rotational constants (GHz): 3.039, 0.536, 0.489

CCCOCOCOC(C)=O, C7H14O4:

25
CCCOCOCOC(C)=O
H 1.719 -1.508 2.516
C -3.071 3.226 -1.707
C -2.988 1.881 -1.054
H 1.620 -2.324 -0.418
H -2.541 0.042 0.539
H 0.635 -0.721 -1.753
H 2.108 -3.105 1.903
C -1.598 0.483 0.237
C 3.562 -1.593 1.398
H 0.223 -2.213 0.666
O -1.008 -0.385 -0.674
C 2.132 -2.041 1.658
O -1.831 1.763 -0.352
H -2.330 3.280 -2.503
H 0.514 0.945 -1.091
C 1.223 -1.820 0.472
O -3.816 1.015 -1.126
H 4.193 -1.774 2.267
C 0.361 -0.114 -0.889
H 3.597 -0.531 1.166
O 1.148 -0.421 0.215
H -2.839 4.007 -0.987
H -4.063 3.367 -2.120
H 3.989 -2.137 0.555
H -0.942 0.679 1.082

Rotational constants (GHz): 3.707, 0.370, 0.359

CCCOCOCP(C)C, C7H17O2P:

27
CCCOCOCP(C)C
C 1.842 2.503 -0.338
H -2.950 -2.948 -1.134
H -1.194 0.031 2.475
H -2.304 0.925 1.376
H 1.238 -0.990 -1.794
C 0.940 1.079 1.536
H 1.583 3.101 1.719
H 2.876 1.940 1.470
H 2.146 1.625 -0.908
O -0.395 1.476 1.248
P -1.105 -1.599 -1.944
H -2.587 -0.044 -0.824
H -1.571 -3.946 -1.584
C -1.865 -3.027 -1.079
H 0.839 2.782 -0.657
H 2.518 3.318 -0.591
C 0.655 -1.859 -1.490
H 1.022 0.844 2.603
O -1.188 -0.617 0.591
C 1.866 2.211 1.156
H -0.969 0.636 -1.048
H 1.187 0.177 0.968
C -1.515 -0.263 -0.747
C -1.321 0.460 1.478
H 0.774 -2.016 -0.418
H -1.561 -3.073 -0.034
H 1.038 -2.725 -2.027

Rotational constants (GHz): 1.797, 0.573, 0.493

CCCOCOCS(C)(=O)=O, C6H14O4S:

25
CCCOCOCS(C)(=O)=O
H -0.203 -1.368 1.505
S 1.498 2.806 -0.574
H -1.840 -1.616 0.875
C -0.773 -1.725 0.645
H -0.725 0.848 -1.357
H 1.809 1.284 1.197
C -0.868 0.384 -0.385
H -0.098 3.795 0.836
H -2.344 -3.693 -0.548
H 1.601 0.480 -0.380
H 1.022 4.970 0.087
O -0.464 -0.935 -0.500
H -1.132 -3.164 -1.713
O 2.916 2.939 -0.740
H 0.620 -3.231 0.083
H 1.575 3.980 1.467
O 0.626 2.853 -1.713
O -0.132 1.087 0.611
C -0.440 -3.166 0.334
H -1.026 -4.772 -0.996
H -1.905 0.461 -0.054
H -0.588 -3.748 1.245
C 1.217 1.256 0.284
C 0.937 4.009 0.588
C -1.283 -3.733 -0.798

Rotational constants (GHz): 2.593, 0.365, 0.361